## Conformers (calculated, gas phase, atoms numbered as in the SMILES, hydrogens last, ±0.4 kJ/mol)

### COc1ccc(-c2ccc(C(C)(C)C)cc2)cc1

conformer: shape | ΔE (kJ/mol)
1: C1-O2-C3-C4 -179°; C5-C6-C7-C8 -143°; C9-C10-C11-C12 59° | 0.0
2: C1-O2-C3-C4 180°; C5-C6-C7-C8 141°; C9-C10-C11-C12 -1° | 0.0

### COc1ccc(-c2ccc([C@@H]3CO3)cc2)cc1

1: C1-O2-C3-C4 179°; C5-C6-C7-C8 -143°; C9-C10-C11-C12 51° | 0.0
2: C1-O2-C3-C4 1°; C5-C6-C7-C8 -37°; C9-C10-C11-C12 47° | 0.1

### COc1ccc(-c2ccc(CF)cc2)cc1

1: C1-O2-C3-C4 -179°; C5-C6-C7-C8 -37°; C9-C10-C11-F12 89° | 0.0
2: C1-O2-C3-C4 180°; C5-C6-C7-C8 -38°; C9-C10-C11-F12 30° | 1.0
3: C1-O2-C3-C4 180°; C5-C6-C7-C8 142°; C9-C10-C11-F12 -18° | 1.2

### COc1ccc(-c2ccc(OC(C)=O)cc2)cc1

1: C1-O2-C3-C4 180°; C5-C6-C7-C8 -38°; C9-C10-O11-C12 -123°; C10-O11-C12-C13 179° | 0.0
2: C1-O2-C3-C4 0°; C5-C6-C7-C8 38°; C9-C10-O11-C12 124°; C10-O11-C12-C13 179° | 0.1
3: C1-O2-C3-C4 -179°; C5-C6-C7-C8 -38°; C9-C10-O11-C12 -64°; C10-O11-C12-C13 179° | 0.3

### COc1ccc(-c2ccc(OC)cc2)cc1

1: C1-O2-C3-C4 -180°; C5-C6-C7-C8 142°; C9-C10-O11-C12 180° | 0.0
2: C1-O2-C3-C4 -1°; C5-C6-C7-C8 38°; C9-C10-O11-C12 -2° | 0.1

### COc1ccc(-c2ccc([Si](C)(C)C)cc2)cc1

1: C1-O2-C3-C4 179°; C5-C6-C7-C8 38°; C9-C10-Si11-C12 7° | 0.0
2: C1-O2-C3-C4 -179°; C5-C6-C7-C8 143°; C9-C10-Si11-C12 -42° | 0.3
3: C1-O2-C3-C4 0°; C5-C6-C7-C8 142°; C9-C10-Si11-C12 89° | 0.5